# Bond dissociation enthalpy by substituent (calculated, isolated molecules, 298.15 K, ±0.5 kcal/mol)

substituent: molecule | product | bond dissociation enthalpy (kcal/mol)
isopropyl: CCC(C)OC(=O)CC(C)C | CC[C](C)OC(=O)CC(C)C + [H] | 99.6
H: CCC(C)OC(C)=O | CC[C](C)OC(C)=O + [H] | 99.6
allyl: C=CCCC(=O)OC(C)CC | C=CCCC(=O)O[C](C)CC + [H] | 99.6
chloro: CCC(C)OC(=O)CCl | CC[C](C)OC(=O)CCl + [H] | 100.0
cyclobutyl: CCC(C)OC(=O)CC1CCC1 | CC[C](C)OC(=O)CC1CCC1 + [H] | 99.6
acetamido: CCC(C)OC(=O)CNC(C)=O | CC[C](C)OC(=O)CNC(C)=O + [H] | 99.9

methyl: CSc1cc(C)[nH]n1 | CSC1=N[N]C(C)=C1 + [H] | 95.3
methoxycarbonyl: COC(=O)c1cc(SC)n[nH]1 | COC(=O)C1=CC(SC)=N[N]1 + [H] | 99.6
H: CSc1cc[nH]n1 | CSC1=N[N]C=C1 + [H] | 97.0
carbamoyl: CSc1cc(C(N)=O)[nH]n1 | CSC1=N[N]C(C(N)=O)=C1 + [H] | 95.4
cyclopropyl: CSc1cc(C2CC2)[nH]n1 | CSC1=N[N]C(C2CC2)=C1 + [H] | 93.2
fluoro: CSc1cc(F)[nH]n1 | CSC1=N[N]C(F)=C1 + [H] | 92.8
methoxy: COc1cc(SC)n[nH]1 | COC1=CC(SC)=N[N]1 + [H] | 91.0
bromo: CSc1cc(Br)[nH]n1 | CSC1=N[N]C(Br)=C1 + [H] | 94.9
nitro: CSc1cc([N+](=O)[O-])[nH]n1 | CSC1=N[N]C([N+](=O)[O-])=C1 + [H] | 98.1
hydroxy: CSc1cc(O)[nH]n1 | CSC1=N[N]C(O)=C1 + [H] | 89.2
methylsulfinyl: CSc1cc(S(C)=O)[nH]n1 | CSC1=N[N]C(S(C)=O)=C1 + [H] | 95.8

methoxycarbonyl: COC(=O)CSC(=O)CC(F)F | COC(=O)CSC(=O)[CH]C(F)F + [H] | 97.4
dihydroxyboryl: O=C(CC(F)F)SCB(O)O | O=C([CH]C(F)F)SCB(O)O + [H] | 98.4
cyanomethyl: N#CCCSC(=O)CC(F)F | N#CCCSC(=O)[CH]C(F)F + [H] | 97.2
chloro: O=C(CC(F)F)SCCl | O=C([CH]C(F)F)SCCl + [H] | 97.3
H: CSC(=O)CC(F)F | CSC(=O)[CH]C(F)F + [H] | 97.0
chloromethyl: O=C(CC(F)F)SCCCl | O=C([CH]C(F)F)SCCCl + [H] | 97.2